## Computed tautomeric equilibria (isolated molecules, 298.15 K, ±3 kJ/mol)

| tautomer A | tautomer B | ΔH (A to B) (kJ/mol) | ΔG (A to B) (kJ/mol) |
| --- | --- | --- | --- |
| COC(CO)=NCC=C(O)O | COC(CO)=NCCC(=O)O | -96.0 | -92.1 |
| C=C(O)CCN=C(CO)OC | COC(CO)=NCCC(C)=O | -54.0 | -54.3 |
| COC(CO)=NCC=C(C)O | COC(CO)=NCCC(C)=O | -39.4 | -37.7 |
| C=C(O)OCC(=NC[Si](C)(C)C)OC | COC(COC(C)=O)=NC[Si](C)(C)C | -111.3 | -111.6 |
| COC(COC(F)(F)F)=NCC=C(C)O | COC(COC(F)(F)F)=NCCC(C)=O | -39.8 | -41.6 |
| C=C(O)CCN=C(COC(F)(F)F)OC | COC(COC(F)(F)F)=NCCC(C)=O | -51.4 | -55.0 |
| COC(C[Si](C)(C)C)=NC=C(O)O | COC(C[Si](C)(C)C)=NCC(=O)O | -78.1 | -76.9 |
| COC(C[Si](C)(C)C)=NCN=C(C)O | COC(C[Si](C)(C)C)=NCNC(C)=O | -44.8 | -48.1 |
| C=C(O)NCN=C(C[Si](C)(C)C)OC | COC(C[Si](C)(C)C)=NCNC(C)=O | -106.4 | -108.1 |
| C=C(O)CCN=C(Cc1ccc(F)cc1)OC | COC(Cc1ccc(F)cc1)=NCCC(C)=O | -46.9 | -50.6 |
| COC(Cc1ccc(F)cc1)=NCC=C(C)O | COC(Cc1ccc(F)cc1)=NCCC(C)=O | -35.5 | -37.9 |
| COC(Cc1ccc(N)cc1)=NC=C(C)O | COC(Cc1ccc(N)cc1)=NCC(C)=O | -15.3 | -15.5 |
| C=C(O)CN=C(Cc1ccc(N)cc1)OC | COC(Cc1ccc(N)cc1)=NCC(C)=O | -49.5 | -50.9 |